# Proton affinities (calculated, gas phase, 298.15 K, ±2 kJ/mol)

## NC(=O)CC(Br)C1CCC1

ion formed: atom | proton affinity (kJ/mol)
NC(=[OH+])CC(Br)C1CCC1: O | 891

## CC(C)(C)c1cccc(CC=O)c1

CC(C)(C)c1cccc(CC=[OH+])c1: O | 827